Computed electron affinities of radicals (isolated molecules, 298.15 K, from a machine-learned potential, ±1.9 kJ/mol)

radical: anion, electron affinity (kJ/mol)
Fc1cscc1[S]: Fc1cscc1[S-], 237.7
[O]P(=O)(O)CCC=O: O=CCCP(=O)([O-])O, 422.4
[S]c1ccc(Br)cn1: [S-]c1ccc(Br)cn1, 275.0